## Calculated bond dissociation enthalpy by substituent (isolated molecules, 298.15 K, ±0.5 kcal/mol)

substituent,molecule,product,bond dissociation enthalpy (kcal/mol)
ethynyl,C#CCCCCCO,C#C[CH]CCCCO + [H],89.1
azido,[N-]=[N+]=NCCCCCO,[N-]=[N+]=N[CH]CCCCO + [H],91.2
amino,NCCCCCO,N[CH]CCCCO + [H],91.8
acetyl,CC(=O)CCCCCO,CC(=O)[CH]CCCCO + [H],91.8
cyano,N#CCCCCCO,N#C[CH]CCCCO + [H],93.2
dimethylamino,CN(C)CCCCCO,CN(C)[CH]CCCCO + [H],93.4
mercapto,OCCCCCS,OCCCC[CH]S + [H],94.1
carbamoyl,NC(=O)CCCCCO,NC(=O)[CH]CCCCO + [H],94.2
cyclopropyl,OCCCCCC1CC1,OCCCC[CH]C1CC1 + [H],97.0
chloro,OCCCCCCl,OCCCC[CH]Cl + [H],97.6
hydroxymethyl,OCCCCCCO,OC[CH]CCCCO + [H],98.2
aminomethyl,NCCCCCCO,NC[CH]CCCCO + [H],98.3
benzyl,OCCCCCCc1ccccc1,OCCCC[CH]Cc1ccccc1 + [H],98.7
bromo,OCCCCCBr,OCCCC[CH]Br + [H],98.8
methylsulfonyl,CS(=O)(=O)CCCCCO,CS(=O)(=O)[CH]CCCCO + [H],98.8
ethyl,CCCCCCCO,CC[CH]CCCCO + [H],98.8
isopropyl,CC(C)CCCCCO,CC(C)[CH]CCCCO + [H],98.9
acetoxy,CC(=O)OCCCCCO,CC(=O)O[CH]CCCCO + [H],100.4
H,CCCCCO,[CH2]CCCCO + [H],101.3
trifluoromethyl,OCCCCCC(F)(F)F,OCCCC[CH]C(F)(F)F + [H],102.0